## Heats of reaction (calculated, gas phase, 298.15 K, machine-learned potential, ±0.03 eV)

reaction: type, ΔH (eV), Gibbs energy of reaction (eV)
Cc1cccnc1Cl + ClCl → ClCc1cccnc1Cl + Cl: chlorination of a saturated carbon, -1.101, -1.080
Cc1cccnc1Cl + ClCl → Cc1c(Cl)ccnc1Cl + Cl: chlorination of the aromatic ring, -1.227, -1.214
NCOc1cccc(Br)c1 + ClCl → NCOc1cccc(Br)c1Cl + Cl: chlorination of the aromatic ring, -1.112, -1.075
NCOc1cccc(Br)c1 + ClCl → NCOc1ccc(Cl)c(Br)c1 + Cl: chlorination of the aromatic ring, -1.166, -1.135
Sc1ccc(S)nc1 + O[N+](=O)[O-] → O=[N+]([O-])c1nc(S)ccc1S + O: nitration of the aromatic ring with nitric acid, -1.137, -1.051
Sc1ccc(S)nc1 + O[N+](=O)[O-] → O=[N+]([O-])c1cc(S)cnc1S + O: nitration of the aromatic ring with nitric acid, -1.035, -0.964
CSN1C(=O)CC(=O)NC1=O + ClCl → CSN1C(=O)NC(=O)C(Cl)C1=O + Cl: chlorination of a saturated carbon, -0.908, -0.874
CSN1C(=O)CC(=O)NC1=O + ClCl → O=C1CC(=O)N(SCCl)C(=O)N1 + Cl: chlorination of a saturated carbon, -1.125, -1.077
C#CC(CCC(=O)OC)COC + ClCl → C#CC(CCC(=O)OC)COCCl + Cl: chlorination of a saturated carbon, -1.364, -1.344
C#CC(CCC(=O)OC)COC + O → C#CC(CCC(=O)O)COC + CO: hydrolysis of the C(=O)-O bond, 0.227, 0.153
NCNC[N+](=O)[O-] + ClCl → NCNC(Cl)[N+](=O)[O-] + Cl: chlorination of a saturated carbon, -1.100, -1.078
NCNC[N+](=O)[O-] + ClCl → NC(Cl)NC[N+](=O)[O-] + Cl: chlorination of a saturated carbon, -1.500, -1.466
COC(CN)(CBr)OC + ClCl → COC(CN)(OC)C(Cl)Br + Cl: chlorination of a saturated carbon, -1.063, -1.014
COC(CN)(CBr)OC + N → COC(CN)(CN)OC + Br: exchange of bromine for amino, 0.172, 0.206
CC(C)(C)CC(=N)O + ClCl → CC(C)(C)C(Cl)C(=N)O + Cl: chlorination of a saturated carbon, -1.204, -1.169
CC(C)(C)CC(=N)O + C → CC + CC(C)CC(=N)O: exchange of groups with methane, 0.223, 0.153
NCC(CS)c1ccc(Cl)cc1 + O[N+](=O)[O-] → NCC(CS)c1ccc(Cl)cc1[N+](=O)[O-] + O: nitration of the aromatic ring with nitric acid, -1.135, -1.051
NCC(CS)c1ccc(Cl)cc1 + ClCl → NCC(Cl)(CS)c1ccc(Cl)cc1 + Cl: chlorination of a saturated carbon, -1.362, -1.301
COS(=O)(=O)c1cccc(C(N)=O)c1 + O[N+](=O)[O-] → COS(=O)(=O)c1cccc(C(N)=O)c1[N+](=O)[O-] + O: nitration of the aromatic ring with nitric acid, -0.765, -0.696
COS(=O)(=O)c1cccc(C(N)=O)c1 + C → COS(=O)(=O)c1cccc(C)c1 + NC=O: exchange of groups with methane, 0.329, 0.188
Cn1nc(CC(O)C(F)F)nc1C(F)F + C → CCc1nc(C(F)F)n(C)n1 + OCC(F)F: exchange of groups with methane, 0.334, 0.187
Cn1nc(CC(O)C(F)F)nc1C(F)F → Cn1nc(CC(=O)C(F)F)nc1C(F)F + [H][H]: loss of hydrogen from the alcohol, 1.027, 0.611